Heats of reaction, computed (gas phase, 298.15 K, ±3 kJ/mol)

reaction	reaction enthalpy (kJ/mol)
O=C1OC(c2ccccc2)CC1CO + chlorine, ClCl = O=C1OC(c2cccc(Cl)c2)CC1CO + hydrogen chloride, Cl	-122
O=C1OC(c2ccccc2)CC1CO + methane, C = CC1CC(c2ccccc2)OC1=O + methanol, CO	30
O=C1OC(c2ccccc2)CC1CO + chlorine, ClCl = O=C1OC(c2ccccc2)CC1C(O)Cl + hydrogen chloride, Cl	-142
O=C1OC(c2ccccc2)CC1CO = C=C1CC(c2ccccc2)OC1=O + water, O	43
O=C1OC(c2ccccc2)CC1CO = O=CC1CC(c2ccccc2)OC1=O + hydrogen, [H][H]	86
O=C1OC(c2ccccc2)CC1CO + nitric acid, O[N+](=O)[O-] = O=C1OC(c2cccc([N+](=O)[O-])c2)CC1CO + water, O	-119
O=C1OC(c2ccccc2)CC1CO + chlorine, ClCl = O=C1OC(c2ccccc2Cl)CC1CO + hydrogen chloride, Cl	-124
O=C1OC(c2ccccc2)CC1CO + nitric acid, O[N+](=O)[O-] = O=C1OC(c2ccccc2[N+](=O)[O-])CC1CO + water, O	-118
O=C1OC(c2ccccc2)CC1Cl + chlorine, ClCl = O=C1OC(c2ccc(Cl)cc2)CC1Cl + hydrogen chloride, Cl	-121
O=C1OC(c2ccccc2)CC1Cl + chlorine, ClCl = O=C1OC(c2ccccc2)CC1(Cl)Cl + hydrogen chloride, Cl	-105
O=C1OC(c2ccccc2)CC1Cl + water, O = O=C1OC(c2ccccc2)CC1O + hydrogen chloride, Cl	7
O=C1OC(c2ccccc2)CC1Cl + nitric acid, O[N+](=O)[O-] = O=C1OC(c2ccccc2[N+](=O)[O-])CC1Cl + water, O	-116
O=C1OC(c2ccccc2)CC1Cl = O=C1C=CC(c2ccccc2)O1 + hydrogen chloride, Cl	36
O=C1OC(c2ccccc2)CC1Cl + chlorine, ClCl = O=C1OC(c2cccc(Cl)c2)CC1Cl + hydrogen chloride, Cl	-121
O=C1OC(c2ccccc2)CC1Cl + nitric acid, O[N+](=O)[O-] = O=C1OC(c2cccc([N+](=O)[O-])c2)CC1Cl + water, O	-124
O=C1OC(c2ccccc2)CC1Cl + chlorine, ClCl = O=C1OC(Cl)(c2ccccc2)CC1Cl + hydrogen chloride, Cl	-126
O=CC1CC(Br)C(=O)O1 + methanol, CO = COC(O)C1CC(Br)C(=O)O1	-58
O=CC1CC(Br)C(=O)O1 + hydrogen peroxide, OO = O=C1OC(C(=O)O)CC1Br + water, O	-361
O=CC1CC(Br)C(=O)O1 + hydroxylamine, NO = O=C1OC(C=NO)CC1Br + water, O	-60
O=CC1CC(Br)C(=O)O1 + methylamine, CN = CN=CC1CC(Br)C(=O)O1 + water, O	-30
O=CC1CC(Br)C(=O)O1 = O=CC1C=CC(=O)O1 + hydrogen bromide, Br	55
O=CC1CC(Br)C(=O)O1 + chlorine, ClCl = O=CC1OC(=O)C(Br)C1Cl + hydrogen chloride, Cl	-112
O=CC1CC(Br)C(=O)O1 + chlorine, ClCl = O=CC1CC(Cl)(Br)C(=O)O1 + hydrogen chloride, Cl	-100
O=CC1CC(Br)C(=O)O1 + hydrogen, [H][H] = O=C1OC(CO)CC1Br	-94
O=CC1CC(Br)OC1=O + methane, C = formaldehyde, C=O + CC1CC(Br)OC1=O	32
O=CC1CC(Br)OC1=O + hydrogen peroxide, OO = O=C(O)C1CC(Br)OC1=O + water, O	-365
O=CC1CC(Br)OC1=O + ammonia, N = NC1CC(C=O)C(=O)O1 + hydrogen bromide, Br	-16
O=CC1CC(Br)OC1=O + hydroxylamine, NO = O=C1OC(Br)CC1C=NO + water, O	-56
O=CC1CC(Br)OC1=O + hydrogen chloride, Cl = O=CC1CC(Cl)OC1=O + hydrogen bromide, Br	5
O=CC1CC(Br)OC1=O + water, O = O=C1OC(Br)CC1C(O)O	-47
O=CC1CC(Br)OC1=O + hydrogen, [H][H] = O=C1OC(Br)CC1CO	-87
O=CC1CC(Br)OC1=O = O=CC1C=COC1=O + hydrogen bromide, Br	74
O=CC1CC(C(=O)O)OC1=O = O=CC1CCOC1=O + carbon dioxide, O=C=O	-33
O=CC1CC(C(=O)O)OC1=O + methanol, CO = COC(O)C1CC(C(=O)O)OC1=O	-60
O=CC1CC(C(=O)O)OC1=O + methane, C = CC1CC(C=O)C(=O)O1 + formic acid, O=CO	14
O=CC1CC(C(=O)O)OC1=O + hydrogen cyanide, C#N = N#CC(O)C1CC(C(=O)O)OC1=O	-59
O=CC1CC(C(=O)O)OC1=O + methylamine, CN = CNC(=O)C1CC(C=O)C(=O)O1 + water, O	-43
O=CC1CC(C(=O)O)OC1=O + hydroxylamine, NO = O=C1OC(C(=O)O)CC1C=NO + water, O	-55
O=CC1CC(C(=O)O)OC1=O + methanol, CO = COC(=O)C1CC(C=O)C(=O)O1 + water, O	-24
O=CC1CC(C(=O)O)OC1=O + chlorine, ClCl = O=CC1CC(Cl)(C(=O)O)OC1=O + hydrogen chloride, Cl	-110
O=CC1CC(C(F)(F)F)C(=O)O1 + hydrogen, [H][H] = O=C1OC(CO)CC1C(F)(F)F	-95
O=CC1CC(C(F)(F)F)C(=O)O1 + hydroxylamine, NO = O=C1OC(C=NO)CC1C(F)(F)F + water, O	-61
O=CC1CC(C(F)(F)F)C(=O)O1 + hydrogen peroxide, OO = O=C(O)C1CC(C(F)(F)F)C(=O)O1 + water, O	-368
O=CC1CC(C(F)(F)F)C(=O)O1 + hydrogen cyanide, C#N = N#CC(O)C1CC(C(F)(F)F)C(=O)O1	-67
O=CC1CC(C(F)(F)F)C(=O)O1 + methanol, CO = COC(O)C1CC(C(F)(F)F)C(=O)O1	-74
O=CC1CC(C(F)(F)F)C(=O)O1 + methylamine, CN = CN=CC1CC(C(F)(F)F)C(=O)O1 + water, O	-34
O=CC1CC(C(F)(F)F)C(=O)O1 + chlorine, ClCl = O=CC1CC(Cl)(C(F)(F)F)C(=O)O1 + hydrogen chloride, Cl	-98
O=CC1CC(C(F)(F)F)C(=O)O1 + chlorine, ClCl = O=CC1(Cl)CC(C(F)(F)F)C(=O)O1 + hydrogen chloride, Cl	-126